Reaction thermochemistry, calculated (isolated molecules, 298.15 K, machine-learned potential, ±0.02 eV)

reaction                                                                    type                                              ΔH (eV)  ΔG (eV)  log10 K
N=C(N)CC1CC1 + [H][H] (hydrogen) → CCCCC(=N)N                               opening of the three-membered ring with hydrogen  -1.534   -1.221   20.6
N=C(N)CC1CC1 + C (methane) → CC(=N)N + CC1CC1 (methylcyclopropane)          exchange of groups with methane                   0.122    0.020    -0.3
N=C(N)CC1CC1 + [H][H] (hydrogen) → CC(C)CC(=N)N                             opening of the three-membered ring with hydrogen  -1.568   -1.233   20.8
N=C(N)CC1CC1 + [H][H] (hydrogen) → NC(N)CC1CC1                              hydrogenation of the C=N bond                     -0.505   -0.136   2.3
N=C(N)CC1CC1 + C (methane) → CCC1CC1 (ethylcyclopropane) + N=CN             exchange of groups with methane                   0.323    0.233    -3.9
N=C(N)CC1CC1 + ClCl (chlorine) → N=C(N)CC1(Cl)CC1 + Cl (hydrogen chloride)  chlorination of a saturated carbon                -1.281   -1.248   21.1
N=C(N)CC1CC1 + ClCl (chlorine) → N=C(N)C(Cl)C1CC1 + Cl (hydrogen chloride)  chlorination of a saturated carbon                -1.273   -1.254   21.2